## Deprotonation enthalpies (computed, isolated molecules, 298.15 K, from a machine-learned potential, ±0.02 eV)

### CCCC(N)CC1CC1

ion formed: atom; deprotonation enthalpy (eV)
- CCCC([NH-])CC1CC1: N; 17.004

### CCCC(N)CCC

- CCCC([NH-])CCC: N; 16.979

### CCCC(N)CCc1ccccc1

- CCCC([NH-])CCc1ccccc1: N; 16.759